**Computed electron affinities of radicals (isolated molecules, 298.15 K, machine-learned potential, ±0.02 eV)**

| radical | anion | electron affinity (eV) |
| --- | --- | --- |
| [CH2]C(=O)Nc1cc(SC)ccn1 | [CH2-]C(=O)Nc1cc(SC)ccn1 | 2.129 |
| [CH2]S(=O)(=O)c1cc(SC)ccn1 | [CH2-]S(=O)(=O)c1cc(SC)ccn1 | 2.434 |
| CSc1ccnc([N]C(C)=O)c1 | CSc1ccnc([N-]C(C)=O)c1 | 3.052 |